## Calculated reaction enthalpies from bond strengths (gas phase, 298.15 K, bond dissociation enthalpies in kJ/mol, from a machine-learned potential, ±3 kJ/mol)

CC(=O)CC(=O)C(F)F + OO -> CC(=O)CC(=O)O + OC(F)F; broken C-C in CC(=O)CC(=O)C(F)F 344, O-O in OO 210; formed C-O in CC(=O)CC(=O)O 457, C-O in OC(F)F 468; ΔH 554 - 925 = -371 kJ/mol

O=Cc1c[nH]c2cc(-c3ccccc3)ccc12 + O -> Oc1ccccc1 + O=Cc1c[nH]c2ccccc12; broken C-C in O=Cc1c[nH]c2cc(-c3ccccc3)ccc12 495, O-H in O 496; formed C-O in Oc1ccccc1 466, C-H in O=Cc1c[nH]c2ccccc12 473; ΔH 991 - 939 = 52 kJ/mol

NC(=O)CNC(=O)C(C=O)CC=O + Br -> NC(=O)CBr + NC(=O)C(C=O)CC=O; broken C-N in NC(=O)CNC(=O)C(C=O)CC=O 400, Br-H in Br 365; formed C-Br in NC(=O)CBr 277, N-H in NC(=O)C(C=O)CC=O 476; ΔH 765 - 753 = 12 kJ/mol

CC(C)(C)CCc1cccc(C(N)=O)c1 + C -> CC + CC(C)CCc1cccc(C(N)=O)c1; broken C-C in CC(C)(C)CCc1cccc(C(N)=O)c1 363, C-H in C 438; formed C-C in CC 377, C-H in CC(C)CCc1cccc(C(N)=O)c1 405; ΔH 801 - 782 = 19 kJ/mol